## Effects of one substituent (computed, gas phase, 298.15 K, ±2 kJ/mol)

### Bond dissociation enthalpy

substituent	molecule	product	bond dissociation enthalpy (kJ/mol)
mercapto	O=C(NCS)NCCl	O=C([N]CS)NCCl + [H]	429.3
methyl	CCNC(=O)NCCl	CC[N]C(=O)NCCl + [H]	431.8
amino	NCNC(=O)NCCl	NC[N]C(=O)NCCl + [H]	432.7
ethynyl	C#CCNC(=O)NCCl	C#CC[N]C(=O)NCCl + [H]	433.5
cyano	N#CCNC(=O)NCCl	N#CC[N]C(=O)NCCl + [H]	433.7
dimethylamino	CN(C)CNC(=O)NCCl	CN(C)C[N]C(=O)NCCl + [H]	442.0
carboxy	O=C(O)CNC(=O)NCCl	O=C(O)C[N]C(=O)NCCl + [H]	442.5
chloro	O=C(NCCl)NCCl	O=C([N]CCl)NCCl + [H]	445.7

substituent	molecule	product	bond dissociation enthalpy (kJ/mol)
dimethylamino	CC(=O)Oc1ccc(N(C)C)cc1	CC(=O)Oc1c[c]c(N(C)C)cc1 + [H]	465.9
tert-butyl	CC(=O)Oc1ccc(C(C)(C)C)cc1	CC(=O)Oc1c[c]c(C(C)(C)C)cc1 + [H]	466.6
vinyl	C=Cc1ccc(OC(C)=O)cc1	C=Cc1[c]cc(OC(C)=O)cc1 + [H]	470.1
aminomethyl	CC(=O)Oc1ccc(CN)cc1	CC(=O)Oc1c[c]c(CN)cc1 + [H]	471.7
acetoxy	CC(=O)Oc1ccc(OC(C)=O)cc1	CC(=O)Oc1[c]cc(OC(C)=O)cc1 + [H]	476.6
carboxy	CC(=O)Oc1ccc(C(=O)O)cc1	CC(=O)Oc1c[c]c(C(=O)O)cc1 + [H]	477.0
bromo	CC(=O)Oc1ccc(Br)cc1	CC(=O)Oc1c[c]c(Br)cc1 + [H]	477.8
nitro	CC(=O)Oc1ccc([N+](=O)[O-])cc1	CC(=O)Oc1c[c]c([N+](=O)[O-])cc1 + [H]	484.5

### Proton affinity

substituent	molecule	product	proton affinity (kJ/mol)
fluoro	C#CNC(=O)NF	C#CNC(=[OH+])NF	821.8
H	C#CNC(N)=O	C#CNC(N)=[OH+]	854.0
acetoxy	C#CNC(=O)NOC(C)=O	C#CNC(=[OH+])NOC(C)=O	859.5
trimethylsilyl	C#CNC(=O)N[Si](C)(C)C	C#CNC(=[OH+])N[Si](C)(C)C	887.9
4-methylphenyl	C#CNC(=O)Nc1ccc(C)cc1	C#CNC(=[OH+])Nc1ccc(C)cc1	894.9
dimethylamino	C#CNC(=O)NN(C)C	C#CNC(=[OH+])NN(C)C	910.0